Calculated conformers (gas phase, atoms numbered as in the SMILES, hydrogens last, ±0.1 kcal/mol)

C=CC/C=C\C(=C)CN:

conformer: shape, energy above the lowest (kcal/mol)
1: C1-C2-C3-C4 10°; C2-C3-C4-C5 -104°; C4-C5-C6-C7 45°; C5-C6-C8-N9 64°; C6-C8-N9-H21 56°, 0.00
2: C1-C2-C3-C4 -11°; C2-C3-C4-C5 104°; C4-C5-C6-C7 -45°; C5-C6-C8-N9 176°; C6-C8-N9-H21 -58°, 0.14
3: C1-C2-C3-C4 11°; C2-C3-C4-C5 -113°; C4-C5-C6-C7 -172°; C5-C6-C8-N9 64°; C6-C8-N9-H21 -58°, 0.60
4: C1-C2-C3-C4 -10°; C2-C3-C4-C5 116°; C4-C5-C6-C7 63°; C5-C6-C8-N9 68°; C6-C8-N9-H21 58°, 0.71
5: C1-C2-C3-C4 -122°; C2-C3-C4-C5 119°; C4-C5-C6-C7 59°; C5-C6-C8-N9 65°; C6-C8-N9-H21 56°, 0.91

C=CC/C=C/C(=C)COC:

1: C1-C2-C3-C4 -116°; C2-C3-C4-C5 -116°; C4-C5-C6-C7 180°; C5-C6-C8-O9 60°; C6-C8-O9-C10 64°, 0.00
2: C1-C2-C3-C4 117°; C2-C3-C4-C5 119°; C4-C5-C6-C7 -180°; C5-C6-C8-O9 59°; C6-C8-O9-C10 63°, 0.05
3: C1-C2-C3-C4 116°; C2-C3-C4-C5 -11°; C4-C5-C6-C7 -180°; C5-C6-C8-O9 -60°; C6-C8-O9-C10 -64°, 0.19
4: C1-C2-C3-C4 -117°; C2-C3-C4-C5 -117°; C4-C5-C6-C7 180°; C5-C6-C8-O9 180°; C6-C8-O9-C10 -180°, 0.22
5: C1-C2-C3-C4 -123°; C2-C3-C4-C5 118°; C4-C5-C6-C7 180°; C5-C6-C8-O9 59°; C6-C8-O9-C10 63°, 0.33

C=CC/C=C\C(=C)COC:

1: C1-C2-C3-C4 9°; C2-C3-C4-C5 -102°; C4-C5-C6-C7 41°; C5-C6-C8-O9 -56°; C6-C8-O9-C10 -68°, 0.00
2: C1-C2-C3-C4 -10°; C2-C3-C4-C5 104°; C4-C5-C6-C7 -44°; C5-C6-C8-O9 174°; C6-C8-O9-C10 178°, 0.24
3: C1-C2-C3-C4 -15°; C2-C3-C4-C5 121°; C4-C5-C6-C7 50°; C5-C6-C8-O9 52°; C6-C8-O9-C10 65°, 0.29
4: C1-C2-C3-C4 120°; C2-C3-C4-C5 129°; C4-C5-C6-C7 46°; C5-C6-C8-O9 51°; C6-C8-O9-C10 65°, 0.43
5: C1-C2-C3-C4 -9°; C2-C3-C4-C5 104°; C4-C5-C6-C7 -46°; C5-C6-C8-O9 168°; C6-C8-O9-C10 -81°, 0.49

C=CC/C=C/C(=C)N(C)C:

1: C1-C2-C3-C4 9°; C2-C3-C4-C5 -114°; C4-C5-C6-C7 43°; C5-C6-N8-C9 50°, 0.00
2: C1-C2-C3-C4 118°; C2-C3-C4-C5 117°; C4-C5-C6-C7 42°; C5-C6-N8-C9 50°, 0.03
3: C1-C2-C3-C4 -9°; C2-C3-C4-C5 117°; C4-C5-C6-C7 42°; C5-C6-N8-C9 50°, 0.16
4: C1-C2-C3-C4 117°; C2-C3-C4-C5 -11°; C4-C5-C6-C7 158°; C5-C6-N8-C9 166°, 0.17